# Weakest bonds of unstable molecules (calculated, gas phase, 298.15 K, machine-learned potential, ±2 kJ/mol)

{"molecule": "COOCc1ccc([N+](=O)[O-])cc1", "weakest_bond": "O-O", "bond_dissociation_enthalpy_kj_per_mol": 162.8}
{"molecule": "CN(C)CNC(=O)COO", "weakest_bond": "O-O", "bond_dissociation_enthalpy_kj_per_mol": 181.8}
{"molecule": "O=[N+]([O-])CCO[N+](=O)[O-]", "weakest_bond": "N-O", "bond_dissociation_enthalpy_kj_per_mol": 169.1}
{"molecule": "CC(=O)c1cccnc1C(=O)OO", "weakest_bond": "O-O", "bond_dissociation_enthalpy_kj_per_mol": 190.0}
{"molecule": "CC(CCc1ccccc1)OO", "weakest_bond": "O-O", "bond_dissociation_enthalpy_kj_per_mol": 189.5}
{"molecule": "O=C(COC(F)(F)F)OO", "weakest_bond": "O-O", "bond_dissociation_enthalpy_kj_per_mol": 192.1}